Vibrations, computed (gas phase, harmonic)

C#C[C@@H](Cl)CC#N, C5H4ClN:

Harmonic vibrations (cm^-1): 75, 121, 173, 205, 284, 368, 455, 460, 547, 670, 680, 786, 858, 948, 1024, 1091, 1216, 1248, 1339, 1368, 1476, 2187, 2302, 3081, 3108, 3138, 3462
Zero-point energy: 46.7 kcal/mol
Entropy at 298.15 K (vibrations below 60 cm^-1 counted as 60): 361.4 J/(mol K)
Rotational constants (GHz): 3.265, 1.479, 1.059

c1cnc2cc3cnccc3nc2c1, C11H7N3:

Harmonic vibrations (cm^-1): 92, 115, 237, 247, 263, 392, 404, 425, 472, 480, 524, 544, 605, 613, 642, 681, 765, 772, 797, 833, 835, 846, 924, 926, 945, 960, 972, 997, 1008, 1025, 1036, 1122, 1162, 1193, 1214, 1285, 1296, 1303, 1354, 1401, 1407, 1428, 1456, 1474, 1508, 1548, 1596, 1617, 1654, 1663, 3146, 3166, 3193, 3194, 3200, 3216, 3217
Zero-point energy: 99.2 kcal/mol
Entropy at 298.15 K (vibrations below 60 cm^-1 counted as 60): 393.9 J/(mol K)
Rotational constants (GHz): 2.222, 0.475, 0.392

C[S@@](=O)CC(=O)NCC=O, C5H9NO3S:

Harmonic vibrations (cm^-1): 48, 80, 103, 124, 142, 191, 228, 277, 282, 310, 324, 375, 450, 548, 659, 692, 705, 732, 756, 798, 873, 896, 930, 964, 1003, 1070, 1109, 1136, 1184, 1251, 1300, 1314, 1351, 1384, 1409, 1436, 1444, 1457, 1486, 1598, 1746, 1796, 2942, 3042, 3054, 3074, 3103, 3144, 3151, 3158, 3435
Zero-point energy: 91.6 kcal/mol
Entropy at 298.15 K (vibrations below 60 cm^-1 counted as 60): 434.5 J/(mol K)
Rotational constants (GHz): 1.751, 0.834, 0.751

CO[C@@H]1CCCCCC[C@@H]1CC(=O)O, C11H20O3:

Harmonic vibrations (cm^-1): 35, 48, 61, 92, 126, 137, 155, 196, 239, 244, 258, 303, 332, 334, 359, 385, 436, 481, 521, 538, 594, 638, 658, 680, 751, 771, 811, 830, 850, 894, 907, 932, 976, 986, 993, 1026, 1054, 1096, 1111, 1124, 1132, 1145, 1152, 1159, 1181, 1186, 1213, 1218, 1231, 1257, 1274, 1285, 1315, 1318, 1332, 1355, 1368, 1376, 1382, 1396, 1402, 1406, 1412, 1420, 1434, 1465, 1479, 1486, 1488, 1495, 1502, 1504, 1511, 1523, 1536, 1810, 2993, 2996, 3013, 3016, 3033, 3040, 3042, 3048, 3050, 3054, 3054, 3056, 3058, 3073, 3081, 3098, 3109, 3126, 3130, 3768
Zero-point energy: 191.5 kcal/mol
Entropy at 298.15 K (vibrations below 60 cm^-1 counted as 60): 501.3 J/(mol K)
Rotational constants (GHz): 0.962, 0.466, 0.380

C[C@@H](CN(C)C)C[P@@](C)[C@@H]1CCSC1, C11H24NPS:

Harmonic vibrations (cm^-1): 36, 50, 62, 73, 98, 125, 144, 154, 181, 200, 207, 229, 240, 255, 262, 281, 310, 321, 355, 360, 405, 414, 464, 484, 497, 508, 684, 703, 724, 733, 776, 792, 860, 863, 888, 905, 908, 911, 931, 948, 968, 992, 1036, 1063, 1069, 1074, 1080, 1105, 1110, 1123, 1152, 1156, 1182, 1216, 1218, 1243, 1248, 1271, 1275, 1304, 1307, 1316, 1320, 1328, 1343, 1354, 1374, 1408, 1415, 1444, 1453, 1470, 1474, 1477, 1487, 1490, 1494, 1500, 1504, 1505, 1508, 1511, 1512, 1518, 2918, 2942, 2947, 3011, 3022, 3027, 3029, 3035, 3040, 3047, 3053, 3063, 3073, 3076, 3085, 3093, 3100, 3114, 3122, 3123, 3123, 3124, 3127, 3129
Zero-point energy: 213.2 kcal/mol
Entropy at 298.15 K (vibrations below 60 cm^-1 counted as 60): 557.1 J/(mol K)
Rotational constants (GHz): 0.611, 0.415, 0.280

C[C@@H](CN(C)C)C[P@@](C)[C@H]1CCSC1, C11H24NPS:

Harmonic vibrations (cm^-1): 24, 30, 50, 63, 85, 116, 148, 149, 170, 178, 210, 225, 246, 258, 261, 281, 308, 325, 343, 374, 401, 426, 461, 492, 496, 531, 685, 699, 721, 726, 784, 797, 849, 870, 875, 899, 905, 916, 927, 957, 972, 993, 1031, 1060, 1068, 1071, 1074, 1087, 1107, 1120, 1152, 1155, 1175, 1216, 1226, 1233, 1254, 1268, 1276, 1302, 1310, 1317, 1326, 1330, 1353, 1358, 1373, 1411, 1423, 1442, 1443, 1469, 1473, 1476, 1482, 1492, 1493, 1495, 1503, 1504, 1505, 1508, 1512, 1518, 2911, 2935, 2941, 3005, 3017, 3021, 3024, 3030, 3040, 3047, 3063, 3066, 3072, 3078, 3094, 3098, 3098, 3108, 3109, 3119, 3120, 3123, 3123, 3126
Zero-point energy: 213.0 kcal/mol
Entropy at 298.15 K (vibrations below 60 cm^-1 counted as 60): 562.1 J/(mol K)
Rotational constants (GHz): 0.753, 0.322, 0.246